Enthalpies of isomers (computed, gas phase, 298.15 K)

**C5H6F3NO4 (±0.02 eV)**

isomer,ΔH relative to the lowest isomer listed (eV)
NC(=O)COC(=O)[C@@H](O)C(F)(F)F,0.000
CO[C@@]1(OC(F)(F)F)CN1C(=O)O,1.499

**C14H22FN3O (±0.013 eV)**

isomer,ΔH relative to the lowest isomer listed (eV)
C#C[C@@H]1CC[C@@H](NC(=O)N[C@@H]2CCCN2)CC[C@H]1F,0.000
C#C[C@@H]1CC[C@H](NC(=O)N[C@@H]2CCCN2)CC[C@H]1F,0.015
C#C[C@@H]1CC[C@@H](NC(=O)N[C@H]2CCCN2)CC[C@H]1F,0.091
C#C[C@@H]1CC[C@@H](NC(=O)N[C@@H]2CCCN2)CC[C@@H]1F,0.113

**C4H8BBrO4 (±0.02 eV)**

isomer,ΔH relative to the lowest isomer listed (eV)
O=C(O)C[C@@H](Br)CB(O)O,0.000
CC(=O)O[C@@H](Br)CB(O)O,0.292
CC(=O)O[C@@H](CBr)B(O)O,0.393
O=C(CB(O)O)C[C@@H](O)Br,0.604

**C16H25N7S (±0.015 eV)**

isomer,ΔH relative to the lowest isomer listed (eV)
c1ccc(NCNN[C@@H]2CCCS[C@@H]2CCCc2nnc[nH]2)nc1,0.000
c1ccc(NCNN[C@@H]2CCCS[C@H]2CCCc2nnc[nH]2)nc1,0.335

**C5H9NO3 (±0.018 eV)**

isomer,ΔH relative to the lowest isomer listed (eV)
CC(=O)N[C@@H](C)C(=O)O,0.000
N[C@@H](C=O)CCC(=O)O,0.845
NC[C@@H](C=O)CC(=O)O,0.911
NC(=O)[C@@H](C=O)CCO,0.997
CC(=O)O[C@@H](C=O)CN,1.295
C/N=C(/CO)OC(C)=O,1.441

**C10H11ClO2Si (±0.03 eV)**

isomer,ΔH relative to the lowest isomer listed (eV)
O=C1OC[C@@H](c2ccc(Cl)cc2)[C@@H]1[SiH3],0.000
O=C1OC[C@@H]([SiH3])[C@@H]1c1ccc(Cl)cc1,0.076
O=C([SiH3])CCC(=O)c1ccc(Cl)cc1,0.679

**C17H26N2O4 (±0.04 eV)**

isomer,ΔH relative to the lowest isomer listed (eV)
CCOC[C@@H]1CC[C@H](NC(C)=O)C[C@H](Oc2ccc(O)cn2)C1,0.000
CC(C)(C)ONCO[C@@H]1OCC[C@@H]1CNC(=O)c1ccccc1,1.189
CCOc1ccc(C(C)(C)CC(=O)O[C@@H]2CCC[C@@H]2NO)nc1,1.338
O=C(c1onc2c1CCC2)N(CCCO)[C@H]1CC[C@H](CO)CC1,1.410
COC(=O)[C@@H]1CC[C@@H](COc2onc3c2CCC3)[C@H](N(C)C)C1,1.910
COc1c(C)cc(C(C)(C)NO)cc1C(C)(C)C/C(C=O)=N\O,3.388
C#CON(C=C)[C@@H]1[C@@H]2[C@H](CC[C@H](CC)[C@@]1(C)C(=O)O)OC[C@@H]2N,4.440

**C10H13N3 (±0.01 eV)**

isomer,ΔH relative to the lowest isomer listed (eV)
c1cnc2c(n1)CC[C@@H]1CCN[C@H]21,0.000
c1cnc2c(n1)CC[C@@H]1CCN[C@@H]21,0.185